Geometry (calculated, gas phase, Å, at the energy minimum)

29
C10H15FN2O
N -1.955 1.890 1.258
N 0.353 -0.514 -0.960
H 1.650 -1.204 -3.119
H 2.783 1.617 -3.452
H -2.488 1.595 0.463
C 0.731 1.204 -2.780
H -1.645 2.843 1.316
F 1.836 0.653 -4.923
H 1.899 0.929 -0.940
H -2.789 -0.498 1.377
C -1.434 0.989 2.133
C 0.292 -0.413 0.306
C -1.816 -0.447 1.863
C 1.303 0.331 -1.639
H -1.101 -1.990 0.483
C -0.205 -1.757 2.484
H 3.203 -0.657 -2.418
H 0.491 2.243 -2.575
H 0.582 -1.133 2.902
C 2.195 -0.362 -2.694
C 1.996 0.874 -3.571
C -1.578 -1.374 3.072
H -2.276 -2.209 3.068
O -0.687 1.320 3.037
H -0.121 0.692 -3.225
H 0.935 0.283 0.859
H -1.579 -0.890 4.044
C -0.668 -1.214 1.111
H 0.094 -2.801 2.519

Structure: NC(=O)[C@@H]1CC[C@@H]1/C=N/[C@H]1C[C@@H](F)C1

29
C10H15FN2O
C 1.810 1.877 -2.372
H -1.598 -2.967 -1.377
N -1.079 1.330 -0.666
H 0.673 0.064 -2.211
H 0.581 3.733 -1.967
C -0.870 -0.329 2.733
H 2.689 2.332 -1.918
F 2.118 1.601 -3.687
C 0.522 2.658 -2.116
H 0.982 -1.732 0.701
C -1.077 -2.313 0.475
H 0.736 2.174 0.002
C 0.019 -1.536 1.170
H 0.923 -1.528 3.158
H -0.642 0.400 3.507
C -1.322 0.559 0.320
H 1.918 0.136 -0.922
O -2.106 -2.646 1.035
H 0.565 0.564 1.345
C 0.288 1.744 -0.897
C 1.247 0.716 -1.553
C -0.061 -1.641 2.707
H -2.359 0.248 0.446
H -0.552 -2.529 3.093
N -0.839 -2.595 -0.834
C -0.357 -0.014 1.309
H -0.213 2.419 -2.884
H -1.938 -0.534 2.721
H -0.058 -2.190 -1.314

Structure: NC(=O)[C@@H]1CC[C@@H]1/C=N\[C@H]1C[C@@H](F)C1

29
C10H15FN2O
H 4.048 0.381 0.739
C 1.254 0.393 2.454
C -2.602 -2.096 -0.611
H 3.381 1.825 1.529
N -0.612 -0.035 -0.549
H -2.163 -2.103 -2.721
H 0.916 2.335 0.594
N 0.009 -0.146 2.520
C 3.190 1.044 0.797
C -1.644 -1.897 -1.786
H -0.475 -0.361 1.662
C 0.095 0.987 -0.819
C 1.818 0.405 1.056
F -3.615 -3.012 -0.798
H 2.793 0.920 -1.356
C 1.208 1.423 0.065
H -0.098 1.586 -1.717
C -2.998 -0.622 -0.709
O 1.850 0.835 3.419
H 2.921 2.613 -0.827
H -1.711 0.300 -2.328
H -3.161 -0.059 0.206
H 1.747 -0.593 0.621
C 2.628 1.610 -0.528
H -3.848 -0.515 -1.380
C -1.672 -0.381 -1.473
H -2.094 -2.346 0.318
H -0.488 -0.094 3.390
H -0.679 -2.397 -1.765

Structure: NC(=O)[C@@H]1CC[C@H]1/C=N/[C@H]1C[C@H](F)C1